Isomers, computed (isolated molecules, 298.15 K, from a machine-learned potential, ±0.3 kcal/mol)

C10H17N3O4S2:

isomer: enthalpy above the lowest of these (kcal/mol)
C[C@H](O[C@H]1C[C@H](Cc2conn2)CCS1)S(N)(=O)=O: 0.0
C[C@H](O[C@@H]1C[C@H](Cc2conn2)CCS1)S(N)(=O)=O: 3.4
C[C@H](O[C@@H]1C[C@@H](Cc2conn2)CCS1)S(N)(=O)=O: 5.6

C13H13F3O2:

CC(=O)CCO/C=C/c1ccc(C(F)(F)F)cc1: 0.0
CC(=O)CCO/C=C\c1ccc(C(F)(F)F)cc1: 0.3